**Deprotonation enthalpies of OB(O)Cc1ccsc1 (computed, isolated molecules, 298.15 K, machine-learned potential, ±0.5 kcal/mol)**

ion formed,atom,deprotonation enthalpy (kcal/mol)
[O-]B(O)Cc1ccsc1,O,353.6